## Enthalpies of isomers (computed, gas phase, 298.15 K)

### C7H12O2S (±0.009 eV)

isomer: enthalpy above the lowest of these (eV)
- C=CC[C@@H](C=O)C[S@@](C)=O: 0.015
- C=CC[C@@H](C=O)C[S@](C)=O: 0.000

### C8H11BN2O4 (±0.03 eV)

- N[C@@H](Cc1ccc([N+](=O)[O-])cc1)B(O)O: 2.348
- COC(=O)c1ccc(B(O)O)c(NN)c1: 0.353
- COB(OC=O)c1c[nH]c(NC(C)=O)c1: 0.000